# Conformers, calculated (gas phase, atoms numbered as in the SMILES, hydrogens last, ±0.1 kcal/mol)

## COCC(=O)N(C)CC=O

conformer: shape | energy above the lowest (kcal/mol)
1: C1-O2-C3-C4 -63°; O2-C3-C4-O5 123°; C3-C4-N6-C7 8°; C4-N6-C8-C9 -85°; N6-C8-C9-O10 0° | 0.00
2: C1-O2-C3-C4 66°; O2-C3-C4-O5 -125°; C3-C4-N6-C7 17°; C4-N6-C8-C9 -80°; N6-C8-C9-O10 -3° | 0.32
3: C1-O2-C3-C4 -65°; O2-C3-C4-O5 125°; C3-C4-N6-C7 -174°; C4-N6-C8-C9 -79°; N6-C8-C9-O10 9° | 0.88
4: C1-O2-C3-C4 71°; O2-C3-C4-O5 -126°; C3-C4-N6-C7 -176°; C4-N6-C8-C9 -100°; N6-C8-C9-O10 -165° | 1.29
5: C1-O2-C3-C4 65°; O2-C3-C4-O5 -129°; C3-C4-N6-C7 11°; C4-N6-C8-C9 -90°; N6-C8-C9-O10 -143° | 1.55

## COCC(=O)N(C)CCO

1: C1-O2-C3-C4 -62°; O2-C3-C4-O5 120°; C3-C4-N6-C7 5°; C4-N6-C8-C9 -85°; N6-C8-C9-O10 55°; hydrogen bond O10-H···O5 2.05 Å | 0.00
2: C1-O2-C3-C4 66°; O2-C3-C4-O5 -130°; C3-C4-N6-C7 11°; C4-N6-C8-C9 -84°; N6-C8-C9-O10 74°; hydrogen bond O10-H···O5 1.88 Å | 0.23
3: C1-O2-C3-C4 177°; O2-C3-C4-O5 -127°; C3-C4-N6-C7 9°; C4-N6-C8-C9 -88°; N6-C8-C9-O10 63°; hydrogen bond O10-H···O5 1.92 Å | 1.05
4: C1-O2-C3-C4 -174°; O2-C3-C4-O5 113°; C3-C4-N6-C7 4°; C4-N6-C8-C9 -80°; N6-C8-C9-O10 80°; hydrogen bond O10-H···O5 1.88 Å | 1.92
5: C1-O2-C3-C4 77°; O2-C3-C4-O5 -6°; C3-C4-N6-C7 5°; C4-N6-C8-C9 -88°; N6-C8-C9-O10 58°; hydrogen bond O10-H···O5 1.99 Å | 2.02

## COCC(=O)N(C)CSC

1: C1-O2-C3-C4 65°; O2-C3-C4-O5 -127°; C3-C4-N6-C7 8°; C4-N6-C8-S9 -105°; N6-C8-S9-C10 68° | 0.00
2: C1-O2-C3-C4 -62°; O2-C3-C4-O5 121°; C3-C4-N6-C7 0°; C4-N6-C8-S9 -104°; N6-C8-S9-C10 76° | 0.33
3: C1-O2-C3-C4 177°; O2-C3-C4-O5 -126°; C3-C4-N6-C7 6°; C4-N6-C8-S9 -107°; N6-C8-S9-C10 68° | 0.92
4: C1-O2-C3-C4 -74°; O2-C3-C4-O5 0°; C3-C4-N6-C7 -8°; C4-N6-C8-S9 103°; N6-C8-S9-C10 -66° | 1.42
5: C1-O2-C3-C4 -175°; O2-C3-C4-O5 127°; C3-C4-N6-C7 178°; C4-N6-C8-S9 -106°; N6-C8-S9-C10 63° | 1.70

## COCC(=O)N(C)C[N+](=O)[O-]

1: C1-O2-C3-C4 73°; O2-C3-C4-O5 -126°; C3-C4-N6-C7 -175°; C4-N6-C8-N9 -90°; N6-C8-N9-O10 -2° | 0.00
2: C1-O2-C3-C4 67°; O2-C3-C4-O5 -129°; C3-C4-N6-C7 175°; C4-N6-C8-N9 82°; N6-C8-N9-O10 -24° | 0.34
3: C1-O2-C3-C4 -66°; O2-C3-C4-O5 122°; C3-C4-N6-C7 6°; C4-N6-C8-N9 -88°; N6-C8-N9-O10 7° | 0.41
4: C1-O2-C3-C4 66°; O2-C3-C4-O5 -123°; C3-C4-N6-C7 17°; C4-N6-C8-N9 -82°; N6-C8-N9-O10 2° | 0.66